**Calculated conformers (gas phase, atoms numbered as in the SMILES, hydrogens last, ±0.1 kcal/mol)**

N#CCc1cc(C(F)F)on1:

conformer  shape                               energy above the lowest (kcal/mol)
1          C2-C3-C4-C5 -43°; C5-C6-C7-F8 11°   0.00
2          C2-C3-C4-C5 44°; C5-C6-C7-F8 -106°  0.16

CN[C@@H]1CCC[C@]1(/N=N/c1nccnn1)NO:

conformer  shape                                                                                                                               energy above the lowest (kcal/mol)
1          C1-N2-C3-C4 -159°; C6-C7-N8-N9 55°; N8-N9-C10-N11 134°; C6-C7-N16-O17 74°; C7-N16-O17-H32 55°                                       0.00
2          C1-N2-C3-C4 -162°; C6-C7-N8-N9 -104°; N8-N9-C10-N11 130°; C6-C7-N16-O17 -55°; C7-N16-O17-H32 -84°; hydrogen bond O17-H···N2 2.06 Å  0.24
3          C1-N2-C3-C4 -178°; C6-C7-N8-N9 63°; N8-N9-C10-N11 135°; C6-C7-N16-O17 67°; C7-N16-O17-H32 54°                                       0.52
4          C1-N2-C3-C4 -172°; C6-C7-N8-N9 54°; N8-N9-C10-N11 -39°; C6-C7-N16-O17 172°; C7-N16-O17-H32 -49°; hydrogen bond O17-H···N8 2.14 Å    0.57
5          C1-N2-C3-C4 -63°; C6-C7-N8-N9 -148°; N8-N9-C10-N11 58°; C6-C7-N16-O17 69°; C7-N16-O17-H32 -126°                                     0.70

CSC/C=C/c1cccs1:

conformer  shape                                                  energy above the lowest (kcal/mol)
1          C1-S2-C3-C4 65°; S2-C3-C4-C5 -114°; C4-C5-C6-C7 176°   0.00
2          C1-S2-C3-C4 -66°; S2-C3-C4-C5 112°; C4-C5-C6-C7 6°     1.03
3          C1-S2-C3-C4 171°; S2-C3-C4-C5 110°; C4-C5-C6-C7 -179°  1.69
4          C1-S2-C3-C4 68°; S2-C3-C4-C5 111°; C4-C5-C6-C7 177°    1.81
5          C1-S2-C3-C4 -180°; S2-C3-C4-C5 0°; C4-C5-C6-C7 -180°   2.65

O/N=C\C1NCCN1:

conformer  shape                                                                                              energy above the lowest (kcal/mol)
1          H9-O1-N2-C3 -178°; N2-C3-C4-N5 -66°                                                                0.00
2          H9-O1-N2-C3 -178°; N2-C3-C4-N5 -70°                                                                0.51
3          H9-O1-N2-C3 180°; N2-C3-C4-N5 62°; hydrogen bond N5-H···O1 2.25 Å; hydrogen bond N8-H···O1 2.25 Å  0.56
4          H9-O1-N2-C3 12°; N2-C3-C4-N5 -33°; hydrogen bond O1-H···N5 1.79 Å                                  0.91
5          H9-O1-N2-C3 -179°; N2-C3-C4-N5 169°                                                                0.92

OCC[C@@H]1[C@@H](C(F)F)S[C@@H](C(F)(F)F)[C@@]1(Cl)Sc1ccon1:

conformer  shape                                                                                          energy above the lowest (kcal/mol)
1          H23-O1-C2-C3 57°; O1-C2-C3-C4 54°; C2-C3-C4-C5 -127°; C4-C5-C6-F7 176°; S9-C10-C11-F12 -52°    0.00
2          H23-O1-C2-C3 174°; O1-C2-C3-C4 -61°; C2-C3-C4-C5 -112°; C4-C5-C6-F7 179°; S9-C10-C11-F12 -52°  0.53
3          H23-O1-C2-C3 171°; O1-C2-C3-C4 -64°; C2-C3-C4-C5 -104°; C4-C5-C6-F7 175°; S9-C10-C11-F12 -51°  2.43
4          H23-O1-C2-C3 -69°; O1-C2-C3-C4 -52°; C2-C3-C4-C5 -55°; C4-C5-C6-F7 179°; S9-C10-C11-F12 70°    2.47
5          H23-O1-C2-C3 -73°; O1-C2-C3-C4 93°; C2-C3-C4-C5 61°; C4-C5-C6-F7 176°; S9-C10-C11-F12 -172°    3.63

OCC[C@@H]1[C@@H](C(F)F)S[C@H](C(F)(F)F)[C@@]1(Cl)Sc1ccon1:

conformer  shape                                                                                                                           energy above the lowest (kcal/mol)
1          H23-O1-C2-C3 -53°; O1-C2-C3-C4 -40°; C2-C3-C4-C5 -89°; C4-C5-C6-F7 164°; S9-C10-C11-F12 -58°; hydrogen bond O1-H···N22 2.13 Å   0.00
2          H23-O1-C2-C3 74°; O1-C2-C3-C4 -66°; C2-C3-C4-C5 -104°; C4-C5-C6-F7 -75°; S9-C10-C11-F12 -57°                                    0.76
3          H23-O1-C2-C3 -62°; O1-C2-C3-C4 -53°; C2-C3-C4-C5 -107°; C4-C5-C6-F7 -71°; S9-C10-C11-F12 -54°; hydrogen bond O1-H···N22 2.08 Å  0.82
4          H23-O1-C2-C3 -69°; O1-C2-C3-C4 179°; C2-C3-C4-C5 -113°; C4-C5-C6-F7 -72°; S9-C10-C11-F12 64°                                    2.09
5          H23-O1-C2-C3 -170°; O1-C2-C3-C4 -54°; C2-C3-C4-C5 -62°; C4-C5-C6-F7 64°; S9-C10-C11-F12 64°                                     2.41